Bond lengths and angles, calculated (gas phase, atoms numbered as in the SMILES, hydrogens last)

COCC(O)(O)C(N)=O

bond: length (Å)
C1-O2: 1.421
O2-C3: 1.414
C3-C4: 1.523
C4-O5: 1.412
C4-O6: 1.384
C4-C7: 1.546
C7-N8: 1.338
C7=O9: 1.223
C1-H10: 1.092
C1-H11: 1.086
C1-H12: 1.088
C3-H13: 1.089
C3-H14: 1.092
O5-H15: 0.962
O6-H16: 0.972
N8-H17: 1.003
N8-H18: 1.008

angle: value (degrees)
C1-O2-C3: 113.8
O2-C3-C4: 113.7
C3-C4-O5: 107.2
C3-C4-O6: 107.9
C3-C4-C7: 114.1
O5-C4-O6: 111.7
O5-C4-C7: 108.6
O6-C4-C7: 107.3
C4-C7-N8: 116.2
C4-C7-O9: 118.9
N8-C7-O9: 124.9

C[C@@H]1Cc2ccncc2CC[C@@H](C#N)C1

bond: length (Å)
C1-C2: 1.525
C2-C3: 1.541
C3-C4: 1.499
C4:C5: 1.394
C5:C6: 1.387
C6:N7: 1.335
N7:C8: 1.333
C8:C9: 1.396
C9-C10: 1.506
C10-C11: 1.530
C11-C12: 1.538
C12-C13: 1.467
C13#N14: 1.157
C12-C15: 1.546
C15-C2: 1.529
C9:C4: 1.399
C1-H16: 1.090
C1-H17: 1.090
C1-H18: 1.091
C2-H19: 1.093
C3-H20: 1.091
C3-H21: 1.089
C5-H22: 1.082
C6-H23: 1.082
C8-H24: 1.085
C10-H25: 1.091
C10-H26: 1.091
C11-H27: 1.091
C11-H28: 1.092
C12-H29: 1.092
C15-H30: 1.091
C15-H31: 1.093

angle: value (degrees)
C1-C2-C3: 111.4
C1-C2-C15: 108.6
C3-C2-C15: 114.3
C2-C3-C4: 113.4
C3-C4-C5: 120.9
C3-C4-C9: 121.7
C5-C4-C9: 117.4
C4-C5-C6: 120.0
C5-C6-N7: 123.3
C6-N7-C8: 116.4
N7-C8-C9: 125.2
C8-C9-C10: 118.8
C8-C9-C4: 117.7
C10-C9-C4: 123.6

O=C(N[C@@H]1CCNC1)c1nn[nH]n1

bond: length (Å)
O1=C2: 1.217
C2-N3: 1.347
N3-C4: 1.449
C4-C5: 1.543
C5-C6: 1.543
C6-N7: 1.468
N7-C8: 1.460
C2-C9: 1.494
C9:N10: 1.355
N10:N11: 1.305
N11:N12: 1.321
N12:N13: 1.318
C8-C4: 1.521
N13:C9: 1.326
N3-H14: 1.009
C4-H15: 1.086
C5-H16: 1.088
C5-H17: 1.087
C6-H18: 1.096
C6-H19: 1.088
N7-H20: 1.010
C8-H21: 1.088
C8-H22: 1.098
N12-H23: 1.006

angle: value (degrees)
O1-C2-N3: 125.2
O1-C2-C9: 121.9
N3-C2-C9: 113.0
C2-N3-C4: 121.4
N3-C4-C5: 112.0
N3-C4-C8: 108.5
C5-C4-C8: 102.4
C4-C5-C6: 104.6
C5-C6-N7: 103.7
C6-N7-C8: 104.6
N7-C8-C4: 100.6
C2-C9-N10: 123.7
C2-C9-N13: 123.9
N10-C9-N13: 112.4